## Reaction thermochemistry, computed (gas phase, 298.15 K, ±0.019 to 0.04 eV)

reaction	reaction enthalpy (eV)
CC(=O)C1CC(C2CC2)OC1=O + methanol, CO -> COC(C)(O)C1CC(C2CC2)OC1=O	-0.488
CC(=O)C1CC(C2CC2)OC1=O + methylamine, CN -> CN=C(C)C1CC(C2CC2)OC1=O + water, O	-0.041
CC(=O)C1CC(C2CC2)OC1=O + water, O -> CC(O)(O)C1CC(C2CC2)OC1=O	-0.358
CC(=O)C1CC(C2CC2)OC1=O + chlorine, ClCl -> CC(=O)C1C(=O)OC(C2CC2)C1Cl + hydrogen chloride, Cl	-1.208
COC(=O)CCCCC(N)=O + methane, C -> CCCCCC(N)=O + methyl formate, COC=O	0.511
COC(=O)CCCCC(N)=O + water, O -> methanol, CO + NC(=O)CCCCC(=O)O	0.266
COC(=O)CCCCC(N)=O + chlorine, ClCl -> NC(=O)CCCCC(=O)OCCl + hydrogen chloride, Cl	-1.130
COC(=O)CCCCC(N)=O + water, O -> COC(=O)CCCCC(=O)O + ammonia, N	0.106
C#CC(Br)CCOc1ccccc1 + chlorine, ClCl -> C#CC(Br)CCOc1ccc(Cl)cc1 + hydrogen chloride, Cl	-1.255
C#CC(Br)CCOc1ccccc1 + methane, C -> acetylene, C#C + CC(Br)CCOc1ccccc1	0.121
C#CC(Br)CCOc1ccccc1 -> C#CC=CCOc1ccccc1 + hydrogen bromide, Br	0.606
C#CC(Br)CCOc1ccccc1 + hydrogen, [H][H] -> C=CC(Br)CCOc1ccccc1	-1.850
Cc1oc(C(N)=O)cc1C(C)(C)C + chlorine, ClCl -> Cc1oc(C(N)=O)cc1C(C)(C)CCl + hydrogen chloride, Cl	-1.238
Cc1oc(C(N)=O)cc1C(C)(C)C + chlorine, ClCl -> Cc1oc(C(N)=O)c(Cl)c1C(C)(C)C + hydrogen chloride, Cl	-1.006
Cc1oc(C(N)=O)cc1C(C)(C)C + chlorine, ClCl -> CC(C)(C)c1cc(C(N)=O)oc1CCl + hydrogen chloride, Cl	-1.141
Cc1oc(C(N)=O)cc1C(C)(C)C + water, O -> Cc1oc(C(=O)O)cc1C(C)(C)C + ammonia, N	0.130
Brc1ccc(-c2ccccc2)nn1 + chlorine, ClCl -> Clc1cc(-c2ccccc2)nnc1Br + hydrogen chloride, Cl	-1.160
Brc1ccc(-c2ccccc2)nn1 + chlorine, ClCl -> Clc1ccc(-c2ccc(Br)nn2)cc1 + hydrogen chloride, Cl	-1.267
Brc1ccc(-c2ccccc2)nn1 + nitric acid, O[N+](=O)[O-] -> O=[N+]([O-])c1ccccc1-c1ccc(Br)nn1 + water, O	-1.100
Brc1ccc(-c2ccccc2)nn1 + nitric acid, O[N+](=O)[O-] -> O=[N+]([O-])c1cccc(-c2ccc(Br)nn2)c1 + water, O	-1.303
O=C(O)CC=S + methanol, CO -> COC(=O)CC=S + water, O	-0.224
O=C(O)CC=S + methylamine, CN -> CNC(=O)CC=S + water, O	-0.328
O=C(O)CC=S + methane, C -> CCC=S + formic acid, O=CO	0.328
O=C(O)CC=S -> CC=S + carbon dioxide, O=C=O	-0.402
COc1cscc1CN + methane, C -> methylamine, CN + COc1cscc1C	0.191
COc1cscc1CN + chlorine, ClCl -> COc1csc(Cl)c1CN + hydrogen chloride, Cl	-1.128
COc1cscc1CN + chlorine, ClCl -> COc1c(CN)csc1Cl + hydrogen chloride, Cl	-0.964
COc1cscc1CN + nitric acid, O[N+](=O)[O-] -> COc1c(CN)csc1[N+](=O)[O-] + water, O	-0.958
OCCC(O)C(O)Cc1ccc(C(F)(F)F)cc1 + chlorine, ClCl -> OCCC(O)C(O)Cc1ccc(C(F)(F)F)c(Cl)c1 + hydrogen chloride, Cl	-1.139
OCCC(O)C(O)Cc1ccc(C(F)(F)F)cc1 -> O=C(CCO)C(O)Cc1ccc(C(F)(F)F)cc1 + hydrogen, [H][H]	0.606
OCCC(O)C(O)Cc1ccc(C(F)(F)F)cc1 -> OCCC(O)C=Cc1ccc(C(F)(F)F)cc1 + water, O	0.460
OCCC(O)C(O)Cc1ccc(C(F)(F)F)cc1 + methane, C -> Cc1ccc(CC(O)C(O)CCO)cc1 + fluoroform, FC(F)F	0.198